One bond to hydrogen stretched or pressed: computed positions (Å) and forces (eV/Å, ±0.009); atoms in the order of the SMILES, hydrogens last

molecule	bond	relaxed length (Å)	length (Å)	force on H, away from its neighbour (eV/Å)	energy above the relaxed shape (eV)
C#CC1C=COC=C1	C7–H13	1.078	1.294	-4.285	0.564
C=C[C@H](OC/C=C\CCO)C(C)C	C8–H23	1.088	1.416	-4.539	1.000
O=C1C=CC=C[C@H]1S	C3–H9	1.080	1.189	-2.824	0.170

C#CC1C=COC=C1

C1: at (1.523, 1.522, 1.995); force (-0.003, -0.003, -0.002)
C2: at (0.687, 0.855, 1.440); force (-0.017, -0.008, -0.022)
C3: at (-0.327, 0.042, 0.750); force (0.043, -0.052, 0.028)
C4: at (0.264, -1.243, 0.233); force (0.004, -0.003, -0.034)
C5: at (0.228, -1.583, -1.053); force (0.008, -0.015, 0.097)
O6: at (-0.345, -0.844, -2.049); force (-0.138, 0.223, -0.150)
C7: at (-0.908, 0.336, -1.653); force (-1.487, 1.766, -3.076)
C8: at (-0.938, 0.792, -0.404); force (-0.128, 0.182, -0.178)
H9: at (2.262, 2.109, 2.480); force (0.008, 0.008, 0.010)
H10: at (-1.104, -0.186, 1.488); force (-0.001, 0.010, -0.006)
H11: at (0.752, -1.911, 0.926); force (0.002, -0.003, 0.006)
H12: at (0.651, -2.496, -1.440); force (-0.003, 0.005, -0.013)
H13: at (-1.422, 0.967, -2.659); force (1.704, -2.092, 3.329)
H14: at (-1.408, 1.746, -0.219); force (0.008, -0.019, 0.011)

C=C[C@H](OC/C=C\CCO)C(C)C

C1: at (2.065, -0.674, -1.177); force (-0.013, -0.022, 0.036)
C2: at (2.058, 0.262, -0.230); force (-0.007, -0.015, -0.002)
C3: at (1.055, 0.333, 0.882); force (0.000, 0.015, -0.006)
O4: at (0.363, 1.578, 0.819); force (-0.011, -0.006, 0.020)
C5: at (-0.590, 1.642, -0.235); force (0.034, 0.060, 0.022)
C6: at (-1.796, 0.809, 0.071); force (-0.009, 0.020, 0.006)
C7: at (-2.286, -0.192, -0.668); force (0.322, 0.133, -0.111)
C8: at (-1.754, -0.687, -1.978); force (3.229, 1.284, -0.623)
C9: at (-2.646, -0.268, -3.131); force (0.425, 0.148, -0.081)
O10: at (-2.129, -0.866, -4.311); force (-0.067, 0.014, -0.003)
C11: at (1.698, 0.249, 2.264); force (0.003, -0.021, -0.005)
C12: at (2.466, -1.058, 2.423); force (0.024, 0.004, -0.003)
C13: at (0.644, 0.383, 3.356); force (0.001, 0.026, -0.010)
H14: at (1.324, -1.465, -1.184); force (0.029, 0.016, 0.000)
H15: at (2.809, -0.684, -1.961); force (0.011, -0.001, -0.011)
H16: at (2.801, 1.053, -0.236); force (0.011, 0.017, -0.005)
H17: at (0.339, -0.494, 0.776); force (0.000, -0.004, 0.001)
H18: at (-0.873, 2.694, -0.294); force (-0.007, -0.013, 0.001)
H19: at (-0.131, 1.362, -1.185); force (-0.027, 0.033, 0.056)
H20: at (-2.292, 1.053, 1.005); force (0.006, -0.006, -0.010)
H21: at (-3.178, -0.693, -0.305); force (0.004, -0.049, -0.031)
H22: at (-1.712, -1.778, -1.968); force (0.280, 0.065, -0.044)
H23: at (-0.441, -0.218, -2.224); force (-4.192, -1.592, 0.716)
H24: at (-3.673, -0.596, -2.946); force (0.001, -0.051, 0.059)
H25: at (-2.649, 0.823, -3.213); force (-0.020, -0.029, 0.004)
H26: at (-2.663, -0.581, -5.055); force (-0.003, -0.009, 0.006)
H27: at (2.397, 1.087, 2.344); force (0.001, 0.006, -0.001)
H28: at (3.253, -1.164, 1.678); force (-0.011, 0.007, 0.010)
H29: at (1.790, -1.909, 2.319); force (-0.005, -0.008, -0.003)
H30: at (2.919, -1.113, 3.412); force (-0.005, 0.003, -0.003)
H31: at (0.110, 1.326, 3.276); force (0.004, -0.013, 0.004)
H32: at (-0.083, -0.429, 3.279); force (-0.008, -0.010, 0.000)
H33: at (1.107, 0.324, 4.340); force (0.000, -0.001, 0.009)

O=C1C=CC=C[C@H]1S

O1: at (0.352, -2.447, 0.032); force (-0.025, 0.040, 0.011)
C2: at (0.309, -1.232, -0.028); force (0.081, -0.148, -0.047)
C3: at (1.374, -0.436, -0.645); force (1.892, -1.241, -1.300)
C4: at (1.407, 0.902, -0.486); force (0.084, -0.069, -0.056)
C5: at (0.382, 1.617, 0.259); force (-0.025, -0.006, 0.018)
C6: at (-0.689, 0.979, 0.752); force (-0.001, 0.011, -0.007)
C7: at (-0.889, -0.482, 0.528); force (-0.003, 0.015, -0.001)
S8: at (-2.227, -0.631, -0.722); force (0.011, -0.006, 0.010)
H9: at (2.225, -1.030, -1.225); force (-2.027, 1.393, 1.387)
H10: at (2.222, 1.472, -0.909); force (0.006, 0.012, -0.002)
H11: at (0.498, 2.681, 0.408); force (0.005, -0.012, -0.006)
H12: at (-1.459, 1.511, 1.293); force (-0.007, 0.003, 0.005)
H13: at (-1.226, -0.987, 1.432); force (0.010, 0.003, -0.006)
H14: at (-2.203, -1.971, -0.746); force (-0.001, 0.006, -0.005)